Bonds broken and formed (calculated, gas phase, 298.15 K, bond dissociation enthalpies in kcal/mol, ±0.5 kcal/mol):

O=Cc1coc(C2CC2)n1 + OO -> O + O=C(O)c1coc(C2CC2)n1: ΔH -86.8 kcal/mol
  broken: H-C in O=Cc1coc(C2CC2)n1 91.7, O-O in OO 50.1
  formed: H-O in O 118.6, C-O in O=C(O)c1coc(C2CC2)n1 110.0

O=Cc1coc(Cl)n1 + C -> Cc1coc(Cl)n1 + C=O: ΔH 8.4 kcal/mol
  broken: C-C in O=Cc1coc(Cl)n1 104.2, C-H in C 104.7
  formed: C-C in Cc1coc(Cl)n1 112.4, C-H in C=O 88.1

O=Cc1nc(Br)co1 + C -> CC=O + Brc1cocn1: ΔH 3.3 kcal/mol
  broken: C-C in O=Cc1nc(Br)co1 102.6, C-H in C 104.7
  formed: C-C in CC=O 84.4, C-H in Brc1cocn1 119.6

O=Cc1nc(C(=O)O)co1 + C -> CC(=O)O + O=Cc1ncco1: ΔH 1.9 kcal/mol
  broken: C-C in O=Cc1nc(C(=O)O)co1 110.4, C-H in C 104.7
  formed: C-C in CC(=O)O 93.8, C-H in O=Cc1ncco1 119.4

O=Cc1ncco1 + Cl -> Clc1ncco1 + C=O: ΔH 18.0 kcal/mol
  broken: C-C in O=Cc1ncco1 102.6, Cl-H in Cl 103.0
  formed: C-Cl in Clc1ncco1 99.5, C-H in C=O 88.1